## Calculated conformers (gas phase, atoms numbered as in the SMILES, hydrogens last, machine-learned potential, ±0.1 kcal/mol)

### O=[N+]([O-])c1ccc(/C=C/C=C\O)cc1

conformer: shape | relative energy (kcal/mol)
1: O1-N2-C4-C5 180°; C6-C7-C8-C9 0°; C8-C9-C10-C11 180°; C10-C11-O12-H21 -180° | 0.00
2: O1-N2-C4-C5 179°; C6-C7-C8-C9 -174°; C8-C9-C10-C11 -179°; C10-C11-O12-H21 0° | 0.47
3: O1-N2-C4-C5 179°; C6-C7-C8-C9 -162°; C8-C9-C10-C11 36°; C10-C11-O12-H21 6° | 1.76
4: O1-N2-C4-C5 -180°; C6-C7-C8-C9 172°; C8-C9-C10-C11 -1°; C10-C11-O12-H21 -179° | 2.20

### O=[N+]([O-])c1ccc(/C=C\C=C\O)cc1

1: O1-N2-C4-C5 -179°; C6-C7-C8-C9 40°; C8-C9-C10-C11 -177°; C10-C11-O12-H21 1° | 0.00
2: O1-N2-C4-C5 179°; C6-C7-C8-C9 144°; C8-C9-C10-C11 177°; C10-C11-O12-H21 -179° | 0.95
3: O1-N2-C4-C5 179°; C6-C7-C8-C9 139°; C8-C9-C10-C11 -39°; C10-C11-O12-H21 -1° | 4.08
4: O1-N2-C4-C5 -180°; C6-C7-C8-C9 43°; C8-C9-C10-C11 40°; C10-C11-O12-H21 -178° | 4.62

### CS[C@@H]1C[C@@H](C(F)F)[C@@H]([N+](=O)[O-])CNO1

1: C1-S2-C3-C4 -172°; C4-C5-C6-F7 -178°; C5-C9-N10-O11 136° | 0.00
2: C1-S2-C3-C4 -175°; C4-C5-C6-F7 51°; C5-C9-N10-O11 -100° | 0.05
3: C1-S2-C3-C4 -174°; C4-C5-C6-F7 -55°; C5-C9-N10-O11 -59° | 0.83
4: C1-S2-C3-C4 -73°; C4-C5-C6-F7 52°; C5-C9-N10-O11 -101° | 0.98
5: C1-S2-C3-C4 -174°; C4-C5-C6-F7 63°; C5-C9-N10-O11 -55° | 1.98

### CS[C@@H]1C[C@@H](C(F)F)[C@H]([N+](=O)[O-])CNO1

1: C1-S2-C3-C4 -174°; C4-C5-C6-F7 -57°; C5-C9-N10-O11 67° | 0.00
2: C1-S2-C3-C4 -169°; C4-C5-C6-F7 60°; C5-C9-N10-O11 137° | 1.25
3: C1-S2-C3-C4 -169°; C4-C5-C6-F7 -60°; C5-C9-N10-O11 -59° | 2.76
4: C1-S2-C3-C4 -175°; C4-C5-C6-F7 -168°; C5-C9-N10-O11 70° | 3.69
5: C1-S2-C3-C4 -172°; C4-C5-C6-F7 60°; C5-C9-N10-O11 -86° | 4.00

### CS[C@@H]1C[C@H](C(F)F)[C@@H]([N+](=O)[O-])CNO1

1: C1-S2-C3-C4 -166°; C4-C5-C6-F7 60°; C5-C9-N10-O11 -140° | 0.00
2: C1-S2-C3-C4 43°; C4-C5-C6-F7 60°; C5-C9-N10-O11 40° | 1.76
3: C1-S2-C3-C4 -66°; C4-C5-C6-F7 61°; C5-C9-N10-O11 -137° | 3.04
4: C1-S2-C3-C4 -175°; C4-C5-C6-F7 60°; C5-C9-N10-O11 41° | 3.22
5: C1-S2-C3-C4 45°; C4-C5-C6-F7 -61°; C5-C9-N10-O11 55° | 3.80

### CS[C@@H]1C[C@H](C(F)F)[C@H]([N+](=O)[O-])CNO1

1: C1-S2-C3-C4 -166°; C4-C5-C6-F7 -176°; C5-C9-N10-O11 -163° | 0.00
2: C1-S2-C3-C4 44°; C4-C5-C6-F7 -175°; C5-C9-N10-O11 25° | 1.41
3: C1-S2-C3-C4 -66°; C4-C5-C6-F7 -176°; C5-C9-N10-O11 17° | 3.16
4: C1-S2-C3-C4 -167°; C4-C5-C6-F7 -48°; C5-C9-N10-O11 97° | 3.79
5: C1-S2-C3-C4 55°; C4-C5-C6-F7 69°; C5-C9-N10-O11 -24° | 4.50